Electron affinities of radicals (calculated, gas phase, 298.15 K, ±0.02 eV):

| radical | anion | electron affinity (eV) |
| --- | --- | --- |
| CN(C)C([NH])Cc1ccco1 | CN(C)C([NH-])Cc1ccco1 | 1.379 |
| CN(C)C([NH])Cc1ccncc1 | CN(C)C([NH-])Cc1ccncc1 | 1.569 |
| CN(C)C[C](N)C(N)=O | CN(C)C[C-](N)C(N)=O | 0.954 |
| CN(C)CC([NH])C(N)=O | CN(C)CC([NH-])C(N)=O | 1.463 |
| CN(C)CC(N)C([NH])=O | CN(C)CC(N)C([NH-])=O | 2.817 |
| CN(C)CC([NH])CC#N | CN(C)CC([NH-])CC#N | 1.500 |
| CN(C)CC(N)[CH]C#N | CN(C)CC(N)[CH-]C#N | 1.629 |
| CN(C)CC([NH])CF | CN(C)CC([NH-])CF | 1.125 |
| CN(C)CC[NH] | CN(C)CC[NH-] | 0.748 |
| COC(=O)[C](N)CC(F)F | COC(=O)[C-](N)CC(F)F | 1.248 |
| COC(=O)C([NH])CC(F)F | COC(=O)C([NH-])CC(F)F | 1.665 |
| COC(=O)[CH]C(N)CF | COC(=O)[CH-]C(N)CF | 2.034 |
| COC(=O)CC([NH])CF | COC(=O)CC([NH-])CF | 1.367 |